Conformers (calculated, isolated molecules, atoms numbered as in the SMILES, hydrogens last, machine-learned potential, ±0.4 kJ/mol):

COC(=O)[C@@H]1C[C@@H](NC(C)=O)CC[C@@H]1O:

| conformer | shape | relative energy (kJ/mol) |
| --- | --- | --- |
| 1 | C1-O2-C3-O4 -1°; O2-C3-C5-C6 -73°; C6-C7-N8-C9 -160°; C7-N8-C9-C10 177°; C13-C14-O15-H32 180°; C3 on C5 equatorial; N8 on C7 axial; O15 on C14 axial; hydrogen bond O15-H···O4 2.04 Å | 0.0 |
| 2 | C1-O2-C3-O4 0°; O2-C3-C5-C6 -39°; C6-C7-N8-C9 -151°; C7-N8-C9-C10 -177°; C13-C14-O15-H32 -68°; C3 on C5 axial; N8 on C7 equatorial; O15 on C14 equatorial; hydrogen bond O15-H···O4 2.01 Å | 1.1 |
| 3 | C1-O2-C3-O4 1°; O2-C3-C5-C6 160°; C6-C7-N8-C9 -159°; C7-N8-C9-C10 180°; C13-C14-O15-H32 -74°; C3 on C5 axial; N8 on C7 equatorial; O15 on C14 equatorial | 9.0 |
| 4 | C1-O2-C3-O4 0°; O2-C3-C5-C6 -68°; C6-C7-N8-C9 -74°; C7-N8-C9-C10 1°; C13-C14-O15-H32 178°; C3 on C5 equatorial; N8 on C7 axial; O15 on C14 axial; hydrogen bond O15-H···O4 2.06 Å | 9.1 |
| 5 | C1-O2-C3-O4 0°; O2-C3-C5-C6 177°; C6-C7-N8-C9 63°; C7-N8-C9-C10 179°; C13-C14-O15-H32 -81°; C3 on C5 axial; N8 on C7 equatorial; O15 on C14 equatorial | 10.7 |

COC(=O)[C@@H]1C[C@H](NC(C)=O)CC[C@@H]1O:

| conformer | shape | relative energy (kJ/mol) |
| --- | --- | --- |
| 1 | C1-O2-C3-O4 -1°; O2-C3-C5-C6 -76°; C6-C7-N8-C9 77°; C7-N8-C9-C10 -180°; C13-C14-O15-H32 -178°; C3 on C5 equatorial; N8 on C7 equatorial; O15 on C14 axial; hydrogen bond O15-H···O4 2.01 Å | 0.0 |
| 2 | C1-O2-C3-O4 -2°; O2-C3-C5-C6 -76°; C6-C7-N8-C9 79°; C7-N8-C9-C10 -179°; C13-C14-O15-H32 -178°; C3 on C5 equatorial; N8 on C7 equatorial; O15 on C14 axial; hydrogen bond O15-H···O4 2.01 Å | 0.0 |
| 3 | C1-O2-C3-O4 1°; O2-C3-C5-C6 69°; C6-C7-N8-C9 78°; C7-N8-C9-C10 -176°; C13-C14-O15-H32 -167°; C3 on C5 equatorial; N8 on C7 equatorial; O15 on C14 axial | 12.2 |
| 4 | C1-O2-C3-O4 1°; O2-C3-C5-C6 -180°; C6-C7-N8-C9 83°; C7-N8-C9-C10 -172°; C13-C14-O15-H32 69°; C3 on C5 equatorial; N8 on C7 equatorial; O15 on C14 axial | 15.4 |
| 5 | C1-O2-C3-O4 -1°; O2-C3-C5-C6 -4°; C6-C7-N8-C9 79°; C7-N8-C9-C10 -174°; C13-C14-O15-H32 81°; C3 on C5 equatorial; N8 on C7 equatorial; O15 on C14 axial | 16.5 |

COC(=O)[C@@H]1C[C@H](NC(C)=O)CC[C@H]1O:

| conformer | shape | relative energy (kJ/mol) |
| --- | --- | --- |
| 1 | C1-O2-C3-O4 0°; O2-C3-C5-C6 -56°; C6-C7-N8-C9 -62°; C7-N8-C9-C10 180°; C13-C14-O15-H32 -174°; C3 on C5 equatorial; N8 on C7 equatorial; O15 on C14 equatorial; hydrogen bond O15-H···O4 2.10 Å | 0.0 |
| 2 | C1-O2-C3-O4 0°; O2-C3-C5-C6 -172°; C6-C7-N8-C9 159°; C7-N8-C9-C10 176°; C13-C14-O15-H32 163°; C3 on C5 equatorial; N8 on C7 equatorial; O15 on C14 equatorial | 1.9 |
| 3 | C1-O2-C3-O4 1°; O2-C3-C5-C6 -109°; C6-C7-N8-C9 78°; C7-N8-C9-C10 -174°; C13-C14-O15-H32 -71°; C3 on C5 equatorial; N8 on C7 equatorial; O15 on C14 equatorial | 4.3 |
| 4 | C1-O2-C3-O4 1°; O2-C3-C5-C6 -128°; C6-C7-N8-C9 80°; C7-N8-C9-C10 -175°; C13-C14-O15-H32 65°; C3 on C5 equatorial; N8 on C7 equatorial; O15 on C14 equatorial | 4.7 |
| 5 | C1-O2-C3-O4 0°; O2-C3-C5-C6 -56°; C6-C7-N8-C9 85°; C7-N8-C9-C10 13°; C13-C14-O15-H32 -174°; C3 on C5 equatorial; N8 on C7 equatorial; O15 on C14 equatorial; hydrogen bond O15-H···O4 2.12 Å | 4.9 |

COC(=O)[C@@H]1C[C@@H](OC(C)=O)CC[C@@H]1Cl:

| conformer | shape | relative energy (kJ/mol) |
| --- | --- | --- |
| 1 | C1-O2-C3-O4 3°; O2-C3-C5-C6 179°; C6-C7-O8-C9 -158°; C7-O8-C9-C10 178°; C3 on C5 equatorial; O8 on C7 axial; Cl15 on C14 axial | 0.0 |
| 2 | C1-O2-C3-O4 2°; O2-C3-C5-C6 180°; C6-C7-O8-C9 -83°; C7-O8-C9-C10 179°; C3 on C5 equatorial; O8 on C7 axial; Cl15 on C14 axial | 1.1 |
| 3 | C1-O2-C3-O4 -2°; O2-C3-C5-C6 3°; C6-C7-O8-C9 -156°; C7-O8-C9-C10 -180°; C3 on C5 equatorial; O8 on C7 axial; Cl15 on C14 axial | 2.8 |
| 4 | C1-O2-C3-O4 0°; O2-C3-C5-C6 -105°; C6-C7-O8-C9 -80°; C7-O8-C9-C10 -180°; C3 on C5 axial; O8 on C7 equatorial; Cl15 on C14 equatorial | 8.2 |
| 5 | C1-O2-C3-O4 2°; O2-C3-C5-C6 -119°; C6-C7-O8-C9 -160°; C7-O8-C9-C10 180°; C3 on C5 axial; O8 on C7 equatorial; Cl15 on C14 equatorial | 9.5 |

COC(=O)[C@@H]1C[C@@H](OC(C)=O)CC[C@H]1Cl:

| conformer | shape | relative energy (kJ/mol) |
| --- | --- | --- |
| 1 | C1-O2-C3-O4 1°; O2-C3-C5-C6 -110°; C6-C7-O8-C9 -159°; C7-O8-C9-C10 -179°; C3 on C5 equatorial; O8 on C7 axial; Cl15 on C14 equatorial | 0.0 |
| 2 | C1-O2-C3-O4 -3°; O2-C3-C5-C6 -58°; C6-C7-O8-C9 -82°; C7-O8-C9-C10 -179°; C3 on C5 axial; O8 on C7 equatorial; Cl15 on C14 axial | 2.3 |
| 3 | C1-O2-C3-O4 -2°; O2-C3-C5-C6 75°; C6-C7-O8-C9 -81°; C7-O8-C9-C10 178°; C3 on C5 equatorial; O8 on C7 axial; Cl15 on C14 equatorial | 2.9 |
| 4 | C1-O2-C3-O4 0°; O2-C3-C5-C6 170°; C6-C7-O8-C9 -158°; C7-O8-C9-C10 180°; C3 on C5 axial; O8 on C7 equatorial; Cl15 on C14 axial | 5.2 |

COC(=O)[C@@H]1C[C@H](OC(C)=O)CC[C@@H]1Cl:

| conformer | shape | relative energy (kJ/mol) |
| --- | --- | --- |
| 1 | C1-O2-C3-O4 2°; O2-C3-C5-C6 180°; C6-C7-O8-C9 82°; C7-O8-C9-C10 -178°; C3 on C5 equatorial; O8 on C7 equatorial; Cl15 on C14 axial | 0.0 |
| 2 | C1-O2-C3-O4 -1°; O2-C3-C5-C6 0°; C6-C7-O8-C9 81°; C7-O8-C9-C10 -180°; C3 on C5 equatorial; O8 on C7 equatorial; Cl15 on C14 axial | 2.2 |
| 3 | C1-O2-C3-O4 -2°; O2-C3-C5-C6 2°; C6-C7-O8-C9 157°; C7-O8-C9-C10 179°; C3 on C5 equatorial; O8 on C7 equatorial; Cl15 on C14 axial | 2.3 |
| 4 | C1-O2-C3-O4 -2°; O2-C3-C5-C6 0°; C6-C7-O8-C9 156°; C7-O8-C9-C10 178°; C3 on C5 equatorial; O8 on C7 equatorial; Cl15 on C14 axial | 2.4 |